**Tautomeric equilibria, computed (isolated molecules, 298.15 K, from a machine-learned potential, ±3 kJ/mol)**

| tautomer A | tautomer B | ΔH (A to B) (kJ/mol) | ΔG (A to B) (kJ/mol) |
| --- | --- | --- | --- |
| CC(=O)Nc1cocc1CN | C=C(O)Nc1cocc1CN | 108.3 | 109.6 |
| CC(=O)Nc1cocc1CN | CC(O)=Nc1cocc1CN | 48.0 | 51.9 |
| COCCC(=O)C=C(O)c1ccc(C)cc1 | C=C1C=CC(C(O)=CC(O)=CCOC)C=C1 | 185.7 | 187.9 |
| COCCC(=O)C=C(O)c1ccc(C)cc1 | C=c1ccc(=C(O)CC(=O)CCOC)cc1 | 128.1 | 130.0 |
| COCCC(=O)C=C(O)c1ccc(C)cc1 | COCCC(=O)CC(=O)c1ccc(C)cc1 | 10.9 | 8.5 |
| COCCC(=O)C=C(O)c1ccc(C)cc1 | C=c1ccc(=C(O)CC(O)=CCOC)cc1 | 158.0 | 163.1 |
| C=CCC(=O)C=C(O)c1ccc(F)cc1 | C=CC=C(O)C=C(O)c1ccc(F)cc1 | 50.2 | 48.8 |
| C=CCC(=O)C=C(O)c1ccc(F)cc1 | C=CCC(=O)CC(=O)c1ccc(F)cc1 | 10.4 | 8.8 |
| C=CCC(=O)C=C(O)c1ccc(F)cc1 | CC=CC(=O)C=C(O)c1ccc(F)cc1 | -21.4 | -21.3 |
| C=CCC(=O)C=C(O)c1ccc(F)cc1 | C=CC=C(O)CC(=O)c1ccc(F)cc1 | 29.7 | 30.4 |
| NC(=O)CC(=O)CC(=O)OO | NC(O)=CC(=O)C=C(O)OO | 58.4 | 62.7 |
| NC(=O)CC(=O)CC(=O)OO | NC(=O)C=C(O)CC(=O)OO | -6.8 | -3.8 |
| NC(=O)CC(=O)CC(=O)OO | N=C(O)CC(=O)CC(=O)OO | 54.4 | 55.3 |
| NC(=O)CC(=O)CC(=O)OO | NC(=O)CC(O)=CC(=O)OO | -7.6 | -3.6 |